**Enthalpies of isomers (calculated, isolated molecules, 298.15 K)**

C10H14N2O2S2 (±0.03 eV):

isomer: relative enthalpy (eV)
O=S(=O)(N[C@H]1CCCSC1)c1ccccn1: 0.000
O=S(=O)(NC1CCSCC1)c1ccncc1: 0.082
COC(=O)c1nnc(S)c(S)c1CC(C)C: 0.465
C=C[C@H](CO[C@H]1CCCS1)Oc1nncs1: 1.727
CS(=O)(=O)/C(=N/C1CCC1)SC1(C#N)CC1: 2.656

CH3N5O (±0.014 eV):

NNc1nnno1: 0.000
ONc1nn[nH]n1: 0.041
ONc1nnn[nH]1: 0.049
NNc1nnon1: 0.624

C15H23NO4S (±0.013 eV):

CC[C@H]1C[C@@]2(OC)OCSC[C@]2(C(=O)OC)CC[C@H]1C#N: 0.000
CC[C@H]1C[C@]2(OC)OCSC[C@]2(C(=O)OC)CC[C@@H]1C#N: 0.044
CC[C@H]1C[C@]2(OC)OCSC[C@@]2(C(=O)OC)CC[C@@H]1C#N: 0.076
CC[C@H]1C[C@@]2(OC)OCSC[C@@]2(C(=O)OC)CC[C@H]1C#N: 0.097

C9H10O4 (±0.01 eV):

C#CC/C=C/C(=O)OCCC(=O)O: 0.000
C#CC/C=C\C(=O)OCCC(=O)O: 0.096

C9H15NO (±0.009 eV):

C#CCCN(C)/C=C/COC: 0.000
C#CCCN(C)/C=C\COC: 0.184

C9H15NO2 (±0.01 eV):

CC(=O)[C@]12CC[C@H](O)[C@H]1CCN2: 0.000
CC(=O)[C@]12CC[C@@H](O)[C@H]1CCN2: 0.020
CC(=O)[C@]12CC[C@H](O)[C@@H]1CCN2: 0.620
CC(=O)[C@]12CC[C@@H](O)[C@@H]1CCN2: 0.691

C7H13BrO2S (±0.009 eV):

CS(=O)(=O)[C@H]1CCCC[C@H]1Br: 0.000
CS(=O)(=O)[C@H]1CCCC[C@@H]1Br: 0.020

C10H16O (±0.009 eV):

CC#C/C=C/OCC(C)(C)C: 0.000
CC#C/C=C\OCC(C)(C)C: 0.053